## Enthalpies of isomers of C10H19N6O4PS (calculated, isolated molecules, 298.15 K, machine-learned potential, ±0.014 eV)

| isomer | enthalpy above the lowest of these (eV) |
| --- | --- |
| CP(C)N(C(=O)C[C@@H](NO)[C@H](N)S(N)(=O)=O)c1cccnn1 | 0.061 |
| CP(C)N(C(=O)C[C@@H](NO)[C@@H](N)S(N)(=O)=O)c1cccnn1 | 0.000 |